# Computed deprotonation enthalpies of CC(=O)OCOP(=O)(O)O (gas phase, 298.15 K, machine-learned potential, ±0.5 kcal/mol)

ion formed: atom; deprotonation enthalpy (kcal/mol)
CC(=O)OCOP(=O)([O-])O: O; 325.3